Calculated conformers of CC[C@H]1SCCC[C@@H]2SCCCC[C@@H]12 (gas phase, atoms numbered as in the SMILES, hydrogens last, ±0.4 kJ/mol)

conformer,shape,relative energy (kJ/mol)
1,C1-C2-C3-S4 73°,0.00
2,C1-C2-C3-S4 178°,1.29
3,C1-C2-C3-S4 48°,10.11
4,C1-C2-C3-S4 178°,12.27
5,C1-C2-C3-S4 70°,13.07